Reaction thermochemistry (calculated, isolated molecules, 298.15 K, ±1.7 to 4 kJ/mol):

reaction                                                                             type                                                                ΔH (kJ/mol)  Gibbs energy of reaction (kJ/mol)  log10 K
FCO[SiH2]OCCl + Cl ⇌ CO[SiH2]OCF + ClCl                                              reverse of the chlorination of a saturated carbon                   129.8        124.4                              -21.8
CO[SiH2]OC(F)Cl + Cl ⇌ CO[SiH2]OCF + ClCl                                            reverse of the chlorination of a saturated carbon                   132.6        127.6                              -22.4
N#Cc1ccc(S(=O)(=O)CCl)cc1 + Cl ⇌ CS(=O)(=O)c1ccc(C#N)cc1 + ClCl                      reverse of the chlorination of a saturated carbon                   95.5         92.4                               -16.2
CS(=O)(=O)c1ccc(C(N)=O)cc1 ⇌ CS(=O)(=O)c1ccc(C#N)cc1 + O                             reverse of the addition of water to the C≡N bond                    78.1         30.3                               -5.3
CS(=O)(=O)c1ccc(C#N)cc1Cl + Cl ⇌ CS(=O)(=O)c1ccc(C#N)cc1 + ClCl                      reverse of the chlorination of the aromatic ring                    102.9        99.1                               -17.4
CS(=O)(=O)c1ccc(C#N)cc1[N+](=O)[O-] + O ⇌ CS(=O)(=O)c1ccc(C#N)cc1 + O[N+](=O)[O-]    reverse of the nitration of the aromatic ring with nitric acid      85.7         78.2                               -13.7
CS(=O)(=O)c1ccc(C#N)c(Cl)c1 + Cl ⇌ CS(=O)(=O)c1ccc(C#N)cc1 + ClCl                    reverse of the chlorination of the aromatic ring                    110.6        107.8                              -18.9
C#N + Cc1ccc(S(C)(=O)=O)cc1 ⇌ CS(=O)(=O)c1ccc(C#N)cc1 + C                            reverse of the exchange of groups with methane                      -26.3        -21.9                              3.8
CS(=O)(=O)c1ccc(C#N)c([N+](=O)[O-])c1 + O ⇌ CS(=O)(=O)c1ccc(C#N)cc1 + O[N+](=O)[O-]  reverse of the nitration of the aromatic ring with nitric acid      89.6         83.0                               -14.5
COC(=O)C1CCCC1N(C)C + O ⇌ CN(C)C1CCCC1C(=O)O + CO                                    reverse of the esterification with methanol                         15.5         11.7                               -2.0
CNC(=O)C1CCCC1N(C)C + O ⇌ CN(C)C1CCCC1C(=O)O + CN                                    reverse of the condensation of the acid with methylamine            29.6         26.2                               -4.6
CN(C)C1CC(Cl)CC1C(=O)O + Cl ⇌ CN(C)C1CCCC1C(=O)O + ClCl                              reverse of the chlorination of a saturated carbon                   122.6        122.1                              -21.4
CN(C)C1CCCC1 + O=C=O ⇌ CN(C)C1CCCC1C(=O)O                                            reverse of the loss of carbon dioxide                               13.9         63.7                               -11.2
CC1CCCC1N(C)C + O=CO ⇌ CN(C)C1CCCC1C(=O)O + C                                        reverse of the exchange of groups with methane                      -48.1        -39.1                              6.8
CN(C)C1C(Cl)CCC1C(=O)O + Cl ⇌ CN(C)C1CCCC1C(=O)O + ClCl                              reverse of the chlorination of a saturated carbon                   124.3        120.0                              -21.0
COC(Cl)CSC(C)=O + Cl ⇌ COCCSC(C)=O + ClCl                                            reverse of the chlorination of a saturated carbon                   143.5        140.6                              -24.6
CCOC + CSC(C)=O ⇌ COCCSC(C)=O + C                                                    reverse of the exchange of groups with methane                      -12.2        -1.8                               0.3
COCCSC(=O)CCl + Cl ⇌ COCCSC(C)=O + ClCl                                              reverse of the chlorination of a saturated carbon                   95.7         91.2                               -16.0
COCCS(=O)C(C)=O + O ⇌ COCCSC(C)=O + OO                                               reverse of the oxidation of the sulfur atom with hydrogen peroxide  181.7        173.8                              -30.5
C#CC1NC1c1cc([N+](=O)[O-])co1 + O ⇌ C#CC1NC1c1ccco1 + O[N+](=O)[O-]                  reverse of the nitration of the aromatic ring with nitric acid      113.9        108.0                              -18.9
C#CC1(Cl)NC1c1ccco1 + Cl ⇌ C#CC1NC1c1ccco1 + ClCl                                    reverse of the chlorination of a saturated carbon                   110.5        107.1                              -18.8
C#C + CC1NC1c1ccco1 ⇌ C#CC1NC1c1ccco1 + C                                            reverse of the exchange of groups with methane                      -17.6        -17.9                              3.1
C=CC1NC1c1ccco1 ⇌ C#CC1NC1c1ccco1 + [H][H]                                           reverse of the hydrogenation of the C#C bond to C=C                 179.7        142.3                              -24.9
C#CC1NC1(Cl)c1ccco1 + Cl ⇌ C#CC1NC1c1ccco1 + ClCl                                    reverse of the chlorination of a saturated carbon                   115.4        111.4                              -19.5
C#CC1NC1c1ccc([N+](=O)[O-])o1 + O ⇌ C#CC1NC1c1ccco1 + O[N+](=O)[O-]                  reverse of the nitration of the aromatic ring with nitric acid      105.3        98.9                               -17.3
C#CC1NC1c1cc(Cl)co1 + Cl ⇌ C#CC1NC1c1ccco1 + ClCl                                    reverse of the chlorination of the aromatic ring                    106.9        104.4                              -18.3
C#CC1NC1c1occc1Cl + Cl ⇌ C#CC1NC1c1ccco1 + ClCl                                      reverse of the chlorination of the aromatic ring                    108.5        106.1                              -18.6
CP(CO)CCl + Cl ⇌ CP(C)CO + ClCl                                                      reverse of the chlorination of a saturated carbon                   114.9        111.3                              -19.5
CP(C)C=O + [H][H] ⇌ CP(C)CO                                                          reverse of the loss of hydrogen from the alcohol                    -75.4        -37.7                              6.6
CP(C)C(O)Cl + Cl ⇌ CP(C)CO + ClCl                                                    reverse of the chlorination of a saturated carbon                   140.0        137.1                              -24.0
O=C(CCl)Nc1cc(O)[nH]n1 + Cl ⇌ CC(=O)Nc1cc(O)[nH]n1 + ClCl                            reverse of the chlorination of a saturated carbon                   111.1        106.2                              -18.6
CC(=O)O + Nc1cc(O)[nH]n1 ⇌ CC(=O)Nc1cc(O)[nH]n1 + O                                  reverse of the hydrolysis of the C(=O)-N bond                       -15.3        -9.5                               1.7
CC + O=CNc1cc(O)[nH]n1 ⇌ CC(=O)Nc1cc(O)[nH]n1 + C                                    reverse of the exchange of groups with methane                      -36.8        -36.4                              6.4
CC(=O)Nc1n[nH]c(O)c1[N+](=O)[O-] + O ⇌ CC(=O)Nc1cc(O)[nH]n1 + O[N+](=O)[O-]          reverse of the nitration of the aromatic ring with nitric acid      136.4        123.8                              -21.7
CC(=O)Nc1n[nH]c(O)c1Cl + Cl ⇌ CC(=O)Nc1cc(O)[nH]n1 + ClCl                            reverse of the chlorination of the aromatic ring                    97.9         93.9                               -16.4
CCc1oc(CN)c(C#N)c1Cl + Cl ⇌ CCc1cc(C#N)c(CN)o1 + ClCl                                reverse of the chlorination of the aromatic ring                    106.5        104.7                              -18.3
CCc1cc(C#N)c(C(N)Cl)o1 + Cl ⇌ CCc1cc(C#N)c(CN)o1 + ClCl                              reverse of the chlorination of a saturated carbon                   133.3        129.3                              -22.7
CCc1oc(CN)c(C#N)c1[N+](=O)[O-] + O ⇌ CCc1cc(C#N)c(CN)o1 + O[N+](=O)[O-]              reverse of the nitration of the aromatic ring with nitric acid      100.8        94.3                               -16.5
N#Cc1cc(CCCl)oc1CN + Cl ⇌ CCc1cc(C#N)c(CN)o1 + ClCl                                  reverse of the chlorination of a saturated carbon                   116.1        112.1                              -19.6
C#N + CCc1cc(C)c(CN)o1 ⇌ CCc1cc(C#N)c(CN)o1 + C                                      reverse of the exchange of groups with methane                      -42.5        -39.8                              7.0
CCc1cc(C(N)=O)c(CN)o1 ⇌ CCc1cc(C#N)c(CN)o1 + O                                       reverse of the addition of water to the C≡N bond                    82.4         30.6                               -5.4
CCc1cc(C#N)c(C)o1 + CN ⇌ CCc1cc(C#N)c(CN)o1 + C                                      reverse of the exchange of groups with methane                      -13.5        -5.4                               0.9